A relaxed molecule: calculated positions (Å); atoms in the order of the SMILES, hydrogens last

## FC(F)(F)/C=C\C=C\c1ccco1

Double bonds: C5=C6, C7=C8
Aromatic bonds: C9:C10, C9:O13, C10:C11, C11:C12, C12:O13

Angles: F1–C2–F3 106°, F1–C2–F4 107°, F1–C2–C5 111°, F3–C2–F4 107°, F3–C2–C5 111°, F4–C2–C5 115°, C2–C5–C6 128°, C5–C6–C7 130°, C6–C7–C8 120°, C7–C8–C9 125°, C8–C9–C10 132°, C8–C9–O13 118°, C10–C9–O13 110°, C9–C10–C11 106°, C10–C11–C12 106°, C11–C12–O13 111°, C9–O13–C12 107°

atom x y z
F1 2.834 0.556 3.630
C2 2.776 0.821 2.315
F3 3.869 1.545 2.025
F4 1.719 1.612 2.122
C5 2.760 -0.443 1.528
C6 1.831 -0.870 0.659
C7 0.597 -0.240 0.242
C8 -0.208 -0.841 -0.656
C9 -1.450 -0.299 -1.132
C10 -2.367 -0.772 -2.027
C11 -3.406 0.203 -2.096
C12 -3.045 1.192 -1.242
O13 -1.860 0.907 -0.645
H14 3.632 -1.054 1.719
H15 2.030 -1.832 0.198
H16 0.314 0.718 0.650
H17 0.067 -1.802 -1.073
H18 -2.299 -1.701 -2.564
H19 -4.297 0.174 -2.697
H20 -3.501 2.122 -0.958